# Bond lengths and angles (computed, isolated molecules, atoms numbered as in the SMILES, hydrogens last)

## CCO[C@H]1CC[C@@H](Oc2ccccn2)NC1

bond: length (Å)
C1-C2: 1.509
C2-O3: 1.415
O3-C4: 1.414
C4-C5: 1.516
C5-C6: 1.526
C6-C7: 1.515
C7-O8: 1.462
O8-C9: 1.343
C9:C10: 1.404
C10:C11: 1.377
C11:C12: 1.398
C12:C13: 1.379
C13:N14: 1.345
C7-N15: 1.425
N15-C16: 1.459
C16-C4: 1.524
N14:C9: 1.324

angle: value (degrees)
C1-C2-O3: 108.1
C2-O3-C4: 113.8
O3-C4-C5: 107.6
O3-C4-C16: 112.0
C5-C4-C16: 109.6
C4-C5-C6: 110.6
C5-C6-C7: 111.4
C6-C7-O8: 104.8
C6-C7-N15: 110.7
O8-C7-N15: 113.8
C7-O8-C9: 117.3
O8-C9-C10: 116.3
O8-C9-N14: 120.0
C10-C9-N14: 123.7

## CCO[C@H]1CC[C@H]([P@](C)CP(C)C)CN1

bond: length (Å)
C1-C2: 1.509
C2-O3: 1.422
O3-C4: 1.399
C4-C5: 1.517
C5-C6: 1.529
C6-C7: 1.528
C7-P8: 1.857
P8-C9: 1.836
P8-C10: 1.847
C10-P11: 1.847
P11-C12: 1.835
P11-C13: 1.837
C7-C14: 1.533
C14-N15: 1.461
N15-C4: 1.457

angle: value (degrees)
C1-C2-O3: 107.8
C2-O3-C4: 113.5
O3-C4-C5: 108.0
O3-C4-N15: 110.2
C5-C4-N15: 112.9
C4-C5-C6: 109.9
C5-C6-C7: 110.9
C6-C7-P8: 117.3
C6-C7-C14: 109.7
P8-C7-C14: 110.1
C7-P8-C9: 100.8
C7-P8-C10: 102.1
C9-P8-C10: 99.3
P8-C10-P11: 110.8

## CCO[C@H]1CC[C@@H]([P@](C)CP(C)C)CN1

bond: length (Å)
C1-C2: 1.516
C2-O3: 1.425
O3-C4: 1.401
C4-C5: 1.517
C5-C6: 1.528
C6-C7: 1.534
C7-P8: 1.861
P8-C9: 1.836
P8-C10: 1.847
C10-P11: 1.847
P11-C12: 1.837
P11-C13: 1.835
C7-C14: 1.536
C14-N15: 1.459
N15-C4: 1.457

angle: value (degrees)
C1-C2-O3: 111.6
C2-O3-C4: 113.8
O3-C4-C5: 107.9
O3-C4-N15: 109.7
C5-C4-N15: 113.0
C4-C5-C6: 109.9
C5-C6-C7: 112.1
C6-C7-P8: 112.4
C6-C7-C14: 108.6
P8-C7-C14: 110.3
C7-P8-C9: 100.1
C7-P8-C10: 98.7
C9-P8-C10: 98.9
P8-C10-P11: 112.2